**Heats of reaction (computed, gas phase, 298.15 K, ±0.7 kcal/mol)**

{"reaction": "CC(C)(C)CC=CC(=O)CCN + O (water) → CC(C)(C)CCC(O)C(=O)CCN", "type": "addition of water to the C=C bond", "delta_h_kcal_per_mol": -8.4, "delta_g_kcal_per_mol": 3.5, "log10_k": -2.5}
{"reaction": "CC(C)(C)CC=CC(=O)CCN + [H][H] (hydrogen) → CC(C)(C)CCCC(=O)CCN", "type": "hydrogenation of the C=C bond", "delta_h_kcal_per_mol": -26.2, "delta_g_kcal_per_mol": -17.2, "log10_k": 12.6}
{"reaction": "CC(C)(C)CC=CC(=O)CCN + Br (hydrogen bromide) → CC(C)(C)CC(Br)CC(=O)CCN", "type": "addition of hydrogen bromide to the C=C bond", "delta_h_kcal_per_mol": -12.7, "delta_g_kcal_per_mol": -1.4, "log10_k": 1.1}
{"reaction": "CC(C)(C)CC=CC(=O)CCN + O (water) → CC(C)(C)CC=CC(O)(O)CCN", "type": "hydration of the carbonyl group", "delta_h_kcal_per_mol": -2.3, "delta_g_kcal_per_mol": 9.7, "log10_k": -7.1}
{"reaction": "CC(C)(C)CC=CC(=O)CCN + ClCl (chlorine) → CC(C)(C)CC=CC(=O)C(Cl)CN + Cl (hydrogen chloride)", "type": "chlorination of a saturated carbon", "delta_h_kcal_per_mol": -28.6, "delta_g_kcal_per_mol": -27.6, "log10_k": 20.2}
{"reaction": "CC(C)(C)CC=CC(=O)CCN + CO (methanol) → COC(O)(C=CCC(C)(C)C)CCN", "type": "addition of methanol to the carbonyl group", "delta_h_kcal_per_mol": -5.9, "delta_g_kcal_per_mol": 7.9, "log10_k": -5.8}
{"reaction": "CC(C)(C)CC=CC(=O)CCN + C#N (hydrogen cyanide) → CC(C)(C)CC=CC(O)(C#N)CCN", "type": "addition of hydrogen cyanide to the carbonyl group", "delta_h_kcal_per_mol": -11.2, "delta_g_kcal_per_mol": 0.7, "log10_k": -0.5}
{"reaction": "CC(C)(C)CC=CC(=O)CCN + BrBr (bromine) → CC(C)(C)CC(Br)C(Br)C(=O)CCN", "type": "addition of bromine to the C=C bond", "delta_h_kcal_per_mol": -22.2, "delta_g_kcal_per_mol": -10.5, "log10_k": 7.7}
{"reaction": "CC(C)(C)CC=CC(=O)CCO + O (water) → CC(C)(C)CC(O)CC(=O)CCO", "type": "addition of water to the C=C bond", "delta_h_kcal_per_mol": -7.0, "delta_g_kcal_per_mol": 4.4, "log10_k": -3.2}
{"reaction": "CC(C)(C)CC=CC(=O)CCO + Br (hydrogen bromide) → CC(C)(C)CCC(Br)C(=O)CCO", "type": "addition of hydrogen bromide to the C=C bond", "delta_h_kcal_per_mol": -11.6, "delta_g_kcal_per_mol": -0.7, "log10_k": 0.5}
{"reaction": "CC(C)(C)CC=CC(=O)CCO + C#N (hydrogen cyanide) → CC(C)(C)CC=CC(O)(C#N)CCO", "type": "addition of hydrogen cyanide to the carbonyl group", "delta_h_kcal_per_mol": -6.6, "delta_g_kcal_per_mol": 4.8, "log10_k": -3.5}
{"reaction": "CC(C)(C)CC=CC(=O)CCO + NO (hydroxylamine) → CC(C)(C)CC=CC(CCO)=NO + O (water)", "type": "oxime formation", "delta_h_kcal_per_mol": -10.5, "delta_g_kcal_per_mol": -8.7, "log10_k": 6.4}
{"reaction": "CC(C)(C)CC=CC(=O)CCO + CN (methylamine) → CN=C(C=CCC(C)(C)C)CCO + O (water)", "type": "imine formation with methylamine", "delta_h_kcal_per_mol": 2.4, "delta_g_kcal_per_mol": 3.1, "log10_k": -2.3}
{"reaction": "CC(C)(C)CC=CC(=O)CCO + Br (hydrogen bromide) → CC(C)(C)CC(Br)CC(=O)CCO", "type": "addition of hydrogen bromide to the C=C bond", "delta_h_kcal_per_mol": -13.1, "delta_g_kcal_per_mol": -1.8, "log10_k": 1.3}
{"reaction": "CC(C)(C)CC=CC(=O)CCO + C (methane) → C=CC(=O)CCO + CCC(C)(C)C", "type": "exchange of groups with methane", "delta_h_kcal_per_mol": 7.1, "delta_g_kcal_per_mol": 4.7, "log10_k": -3.4}
{"reaction": "CC(C)(C)CC=CC(=O)CCO → CC(C)(C)CC=CC(=O)CC=O + [H][H] (hydrogen)", "type": "loss of hydrogen from the alcohol", "delta_h_kcal_per_mol": 19.9, "delta_g_kcal_per_mol": 10.8, "log10_k": -7.9}
{"reaction": "CC(C)(C)CC=CC(=O)CN + [H][H] (hydrogen) → CC(C)(C)CCCC(=O)CN", "type": "hydrogenation of the C=C bond", "delta_h_kcal_per_mol": -26.2, "delta_g_kcal_per_mol": -17.2, "log10_k": 12.6}
{"reaction": "CC(C)(C)CC=CC(=O)CN + CO (methanol) → COC(O)(C=CCC(C)(C)C)CN", "type": "addition of methanol to the carbonyl group", "delta_h_kcal_per_mol": -7.3, "delta_g_kcal_per_mol": 6.5, "log10_k": -4.8}
{"reaction": "CC(C)(C)CC=CC(=O)CN + NO (hydroxylamine) → CC(C)(C)CC=CC(CN)=NO + O (water)", "type": "oxime formation", "delta_h_kcal_per_mol": -10.3, "delta_g_kcal_per_mol": -7.9, "log10_k": 5.8}
{"reaction": "CC(C)(C)CC=CC(=O)CN + ClCl (chlorine) → CC(C)(C)C(Cl)C=CC(=O)CN + Cl (hydrogen chloride)", "type": "chlorination of a saturated carbon", "delta_h_kcal_per_mol": -29.2, "delta_g_kcal_per_mol": -28.3, "log10_k": 20.7}
{"reaction": "CC(C)(C)CC=CC(=O)CN + Br (hydrogen bromide) → CC(C)(C)CCC(Br)C(=O)CN", "type": "addition of hydrogen bromide to the C=C bond", "delta_h_kcal_per_mol": -13.1, "delta_g_kcal_per_mol": -1.7, "log10_k": 1.3}
{"reaction": "CC(C)(C)CC=CC(=O)CN + C#N (hydrogen cyanide) → CC(C)(C)CC=CC(O)(C#N)CN", "type": "addition of hydrogen cyanide to the carbonyl group", "delta_h_kcal_per_mol": -11.5, "delta_g_kcal_per_mol": 0.7, "log10_k": -0.5}
{"reaction": "CC(C)(C)CC=CC(=O)CN + Br (hydrogen bromide) → CC(C)(C)CC(Br)CC(=O)CN", "type": "addition of hydrogen bromide to the C=C bond", "delta_h_kcal_per_mol": -13.5, "delta_g_kcal_per_mol": -2.1, "log10_k": 1.5}
{"reaction": "CC(C)(C)CC=CC(=O)CN + O (water) → CC(C)(C)CCC(O)C(=O)CN", "type": "addition of water to the C=C bond", "delta_h_kcal_per_mol": -8.7, "delta_g_kcal_per_mol": 3.4, "log10_k": -2.5}
{"reaction": "CC(C)(C)CC=CC(=O)CO → CC(C)(C)CC=CC(=O)C=O + [H][H] (hydrogen)", "type": "loss of hydrogen from the alcohol", "delta_h_kcal_per_mol": 23.8, "delta_g_kcal_per_mol": 14.9, "log10_k": -10.9}
{"reaction": "CC(C)(C)CC=CC(=O)CO + Br (hydrogen bromide) → CC(C)(C)CC(Br)CC(=O)CO", "type": "addition of hydrogen bromide to the C=C bond", "delta_h_kcal_per_mol": -12.8, "delta_g_kcal_per_mol": -1.6, "log10_k": 1.1}
{"reaction": "CC(C)(C)CC=CC(=O)CO + BrBr (bromine) → CC(C)(C)CC(Br)C(Br)C(=O)CO", "type": "addition of bromine to the C=C bond", "delta_h_kcal_per_mol": -21.3, "delta_g_kcal_per_mol": -9.1, "log10_k": 6.7}
{"reaction": "CC(C)(C)CC=CC(=O)CO + Cl (hydrogen chloride) → CC(C)(C)CCC(Cl)C(=O)CO", "type": "addition of hydrogen chloride to the C=C bond", "delta_h_kcal_per_mol": -9.7, "delta_g_kcal_per_mol": 1.7, "log10_k": -1.2}
{"reaction": "CC(C)(C)CC=CC(=O)CO + O (water) → CC(C)(C)CCC(O)C(=O)CO", "type": "addition of water to the C=C bond", "delta_h_kcal_per_mol": -7.7, "delta_g_kcal_per_mol": 4.2, "log10_k": -3.1}
{"reaction": "CC(C)(C)CC=CC(=O)CO + C=CC=C (1,3-butadiene) → CC(C)(C)CC1CC=CCC1C(=O)CO", "type": "Diels-Alder reaction with 1,3-butadiene", "delta_h_kcal_per_mol": -34.8, "delta_g_kcal_per_mol": -19.2, "log10_k": 14.1}
{"reaction": "CC(C)(C)CC=CC(=O)CO + ClCl (chlorine) → CC(C)(CCl)CC=CC(=O)CO + Cl (hydrogen chloride)", "type": "chlorination of a saturated carbon", "delta_h_kcal_per_mol": -28.3, "delta_g_kcal_per_mol": -27.6, "log10_k": 20.2}
{"reaction": "CC(C)(C)CC=CC(=O)CO + CO (methanol) → COC(O)(C=CCC(C)(C)C)CO", "type": "addition of methanol to the carbonyl group", "delta_h_kcal_per_mol": -7.6, "delta_g_kcal_per_mol": 5.8, "log10_k": -4.2}
{"reaction": "CC(C)(C)CC=CC(=O)CS + CN (methylamine) → CN=C(C=CCC(C)(C)C)CS + O (water)", "type": "imine formation with methylamine", "delta_h_kcal_per_mol": -0.9, "delta_g_kcal_per_mol": 0.5, "log10_k": -0.4}
{"reaction": "CC(C)(C)CC=CC(=O)CS + C (methane) → CC(C)(C)C (neopentane) + CC=CC(=O)CS", "type": "exchange of groups with methane", "delta_h_kcal_per_mol": 2.2, "delta_g_kcal_per_mol": 0.8, "log10_k": -0.6}
{"reaction": "CC(C)(C)CC=CC(=O)CS + Br (hydrogen bromide) → CC(C)(C)CCC(Br)C(=O)CS", "type": "addition of hydrogen bromide to the C=C bond", "delta_h_kcal_per_mol": -13.4, "delta_g_kcal_per_mol": -2.4, "log10_k": 1.8}
{"reaction": "CC(C)(C)CC=CC(=O)CS + Cl (hydrogen chloride) → CC(C)(C)CCC(Cl)C(=O)CS", "type": "addition of hydrogen chloride to the C=C bond", "delta_h_kcal_per_mol": -9.7, "delta_g_kcal_per_mol": 1.1, "log10_k": -0.8}
{"reaction": "CC(C)(C)CC=CC(=O)CS + [H][H] (hydrogen) → CC(C)(C)CC=CC(O)CS", "type": "hydrogenation of the C=O bond", "delta_h_kcal_per_mol": -14.6, "delta_g_kcal_per_mol": -5.4, "log10_k": 3.9}
{"reaction": "CC(C)(C)CC=CC(=O)CS + O (water) → CC(C)(C)CC=CC(O)(O)CS", "type": "hydration of the carbonyl group", "delta_h_kcal_per_mol": -6.0, "delta_g_kcal_per_mol": 6.0, "log10_k": -4.4}
{"reaction": "CC(C)(C)CC=CC(=O)CS + O (water) → CC(C)(C)CC(O)CC(=O)CS", "type": "addition of water to the C=C bond", "delta_h_kcal_per_mol": -8.8, "delta_g_kcal_per_mol": 3.0, "log10_k": -2.2}
{"reaction": "CC(C)(C)CC=CC(=O)CS + C#N (hydrogen cyanide) → CC(C)(C)CC=CC(O)(C#N)CS", "type": "addition of hydrogen cyanide to the carbonyl group", "delta_h_kcal_per_mol": -8.9, "delta_g_kcal_per_mol": 2.9, "log10_k": -2.1}
{"reaction": "CC(C)(C)CC=CC(=O)C[N+](=O)[O-] + C=CC=C (1,3-butadiene) → CC(C)(C)CC1CC=CCC1C(=O)C[N+](=O)[O-]", "type": "Diels-Alder reaction with 1,3-butadiene", "delta_h_kcal_per_mol": -35.3, "delta_g_kcal_per_mol": -19.7, "log10_k": 14.4}
{"reaction": "CC(C)(C)CC=CC(=O)C[N+](=O)[O-] + ClCl (chlorine) → CC(C)(C)CC=CC(=O)C(Cl)[N+](=O)[O-] + Cl (hydrogen chloride)", "type": "chlorination of a saturated carbon", "delta_h_kcal_per_mol": -23.0, "delta_g_kcal_per_mol": -22.1, "log10_k": 16.2}
{"reaction": "CC(C)(C)CC=CC(=O)C[N+](=O)[O-] + C (methane) → CC(C)(C)CC=CC=O + CC[N+](=O)[O-]", "type": "exchange of groups with methane", "delta_h_kcal_per_mol": 3.8, "delta_g_kcal_per_mol": 0.7, "log10_k": -0.5}
{"reaction": "CC(C)(C)CC=CC(=O)C[N+](=O)[O-] + Br (hydrogen bromide) → CC(C)(C)CC(Br)CC(=O)C[N+](=O)[O-]", "type": "addition of hydrogen bromide to the C=C bond", "delta_h_kcal_per_mol": -12.2, "delta_g_kcal_per_mol": -0.8, "log10_k": 0.6}
{"reaction": "CC(C)(C)CC=CC(=O)C[N+](=O)[O-] + Br (hydrogen bromide) → CC(C)(C)CCC(Br)C(=O)C[N+](=O)[O-]", "type": "addition of hydrogen bromide to the C=C bond", "delta_h_kcal_per_mol": -11.7, "delta_g_kcal_per_mol": -0.8, "log10_k": 0.6}
{"reaction": "CC(C)(C)CC=CC(=O)C[N+](=O)[O-] + Cl (hydrogen chloride) → CC(C)(C)CCC(Cl)C(=O)C[N+](=O)[O-]", "type": "addition of hydrogen chloride to the C=C bond", "delta_h_kcal_per_mol": -9.2, "delta_g_kcal_per_mol": 1.7, "log10_k": -1.2}
{"reaction": "CC(C)(C)CC=CC(=O)C[N+](=O)[O-] + O (water) → CC(C)(C)CCC(O)C(=O)C[N+](=O)[O-]", "type": "addition of water to the C=C bond", "delta_h_kcal_per_mol": -6.8, "delta_g_kcal_per_mol": 4.8, "log10_k": -3.5}
{"reaction": "CC(C)(C)CC=CC(=O)C[N+](=O)[O-] + 3 [H][H] (hydrogen) → CC(C)(C)CC=CC(=O)CN + 2 O (water)", "type": "reduction of the nitro group with hydrogen", "delta_h_kcal_per_mol": -107.1, "delta_g_kcal_per_mol": -104.7, "log10_k": 76.8}
{"reaction": "CC(C)CC(=O)C=CCBr + Cl (hydrogen chloride) → CC(C)CC(=O)C(Cl)CCBr", "type": "addition of hydrogen chloride to the C=C bond", "delta_h_kcal_per_mol": -13.5, "delta_g_kcal_per_mol": -2.2, "log10_k": 1.6}
{"reaction": "CC(C)CC(=O)C=CCBr + N (ammonia) → CC(C)CC(=O)C=CCN + Br (hydrogen bromide)", "type": "exchange of bromine for amino", "delta_h_kcal_per_mol": 4.4, "delta_g_kcal_per_mol": 5.0, "log10_k": -3.7}
{"reaction": "CC(C)CC(=O)C=CCBr + C#N (hydrogen cyanide) → CC(C)CC(O)(C#N)C=CCBr", "type": "addition of hydrogen cyanide to the carbonyl group", "delta_h_kcal_per_mol": -7.9, "delta_g_kcal_per_mol": 3.7, "log10_k": -2.7}
{"reaction": "CC(C)CC(=O)C=CCBr + Br (hydrogen bromide) → CC(C)CC(=O)CC(Br)CBr", "type": "addition of hydrogen bromide to the C=C bond", "delta_h_kcal_per_mol": -16.6, "delta_g_kcal_per_mol": -5.2, "log10_k": 3.8}
{"reaction": "CC(C)CC(=O)C=CCBr + C (methane) → C=CC(=O)CC(C)C + CCBr (bromoethane)", "type": "exchange of groups with methane", "delta_h_kcal_per_mol": 4.3, "delta_g_kcal_per_mol": 2.2, "log10_k": -1.6}
{"reaction": "CC(C)CC(=O)C=CCBr + [H][H] (hydrogen) → CC(C)CC(=O)CCCBr", "type": "hydrogenation of the C=C bond", "delta_h_kcal_per_mol": -30.0, "delta_g_kcal_per_mol": -20.8, "log10_k": 15.2}
{"reaction": "CC(C)CC(=O)C=CCBr + ClCl (chlorine) → CC(C)C(Cl)C(=O)C=CCBr + Cl (hydrogen chloride)", "type": "chlorination of a saturated carbon", "delta_h_kcal_per_mol": -28.5, "delta_g_kcal_per_mol": -27.8, "log10_k": 20.3}
{"reaction": "CC(C)CC(=O)C=CCC(C)(C)C + C#N (hydrogen cyanide) → CC(C)CC(O)(C#N)C=CCC(C)(C)C", "type": "addition of hydrogen cyanide to the carbonyl group", "delta_h_kcal_per_mol": -6.3, "delta_g_kcal_per_mol": 5.1, "log10_k": -3.8}
{"reaction": "CC(C)CC(=O)C=CCC(C)(C)C + BrBr (bromine) → CC(C)CC(=O)C(Br)C(Br)CC(C)(C)C", "type": "addition of bromine to the C=C bond", "delta_h_kcal_per_mol": -24.3, "delta_g_kcal_per_mol": -12.0, "log10_k": 8.8}
{"reaction": "CC(C)CC(=O)C=CCC(C)(C)C + NO (hydroxylamine) → CC(C)CC(C=CCC(C)(C)C)=NO + O (water)", "type": "oxime formation", "delta_h_kcal_per_mol": -11.7, "delta_g_kcal_per_mol": -9.9, "log10_k": 7.2}
{"reaction": "CC(C)CC(=O)C=CCC(C)(C)C + Cl (hydrogen chloride) → CC(C)CC(=O)C(Cl)CCC(C)(C)C", "type": "addition of hydrogen chloride to the C=C bond", "delta_h_kcal_per_mol": -10.9, "delta_g_kcal_per_mol": 0.1, "log10_k": -0.1}
{"reaction": "CC(C)CC(=O)C=CCC(C)(C)C + ClCl (chlorine) → CC(C)CC(=O)C=CC(Cl)C(C)(C)C + Cl (hydrogen chloride)", "type": "chlorination of a saturated carbon", "delta_h_kcal_per_mol": -29.5, "delta_g_kcal_per_mol": -28.7, "log10_k": 21.0}
{"reaction": "CC(C)CC(=O)C=CCC(C)(C)C + Cl (hydrogen chloride) → CC(C)CC(=O)CC(Cl)CC(C)(C)C", "type": "addition of hydrogen chloride to the C=C bond", "delta_h_kcal_per_mol": -11.8, "delta_g_kcal_per_mol": -0.4, "log10_k": 0.3}
{"reaction": "CC(C)CC(=O)C=CCC(C)(C)C + O (water) → CC(C)CC(=O)C(O)CCC(C)(C)C", "type": "addition of water to the C=C bond", "delta_h_kcal_per_mol": -9.7, "delta_g_kcal_per_mol": 2.4, "log10_k": -1.8}
{"reaction": "CC(C)CC(=O)C=CCC(C)(C)C + O (water) → CC(C)CC(=O)CC(O)CC(C)(C)C", "type": "addition of water to the C=C bond", "delta_h_kcal_per_mol": -9.7, "delta_g_kcal_per_mol": 2.2, "log10_k": -1.6}